## Reaction enthalpies from bond strengths (computed, isolated molecules, 298.15 K, bond dissociation enthalpies in kJ/mol, ±1.9 kJ/mol)

C=CN1CCNC1 + methane, C → CN1CCNC1 + ethylene, C=C; broken N-C in C=CN1CCNC1 390.4, C-H in methane, C 438.0; formed N-C in CN1CCNC1 317.8, C-H in ethylene, C=C 462.1; ΔH 828.4 - 779.9 = 48.5 kJ/mol